Bond strengths, computed (gas phase, 298.15 K, ±2 kJ/mol):

O=S1(=O)CCC=C1CF:

bond,radicals formed,bond dissociation enthalpy (kJ/mol)
C-H,O=S1(=O)CC[C]=C1CF + hydrogen atom ([H]),474
C-C,O=S1(=O)[C]=CCC1 + [CH2]F,455
C-H,O=S1(=O)[CH]CC=C1CF + hydrogen atom ([H]),415
C-F,[CH2]C1=CCCS1(=O)=O + fluorine atom ([F]),409
C-H,O=S1(=O)CCC=C1[CH]F + hydrogen atom ([H]),364
C-H,O=S1(=O)C[CH]C=C1CF + hydrogen atom ([H]),359

O=S1(=O)CCC=C1CO:

bond,radicals formed,bond dissociation enthalpy (kJ/mol)
C-H,O=S1(=O)CC[C]=C1CO + hydrogen atom ([H]),469
O-H,[O]CC1=CCCS1(=O)=O + hydrogen atom ([H]),446
C-C,O=S1(=O)[C]=CCC1 + [CH2]O,444
C-H,O=S1(=O)[CH]CC=C1CO + hydrogen atom ([H]),417
C-H,O=S1(=O)C[CH]C=C1CO + hydrogen atom ([H]),359
C-O,[CH2]C1=CCCS1(=O)=O + hydroxyl radical ([OH]),342
C-H,O=S1(=O)CCC=C1[CH]O + hydrogen atom ([H]),339

O=S1(=O)CCC=C1F:

bond,radicals formed,bond dissociation enthalpy (kJ/mol)
C-F,O=S1(=O)[C]=CCC1 + fluorine atom ([F]),513
C-H,O=S1(=O)CC[C]=C1F + hydrogen atom ([H]),479
C-H,O=S1(=O)[CH]CC=C1F + hydrogen atom ([H]),415
C-H,O=S1(=O)C[CH]C=C1F + hydrogen atom ([H]),361

O=S1(=O)CCC=C1OC(F)(F)F:

bond,radicals formed,bond dissociation enthalpy (kJ/mol)
C-F,O=S1(=O)CCC=C1O[C](F)F + fluorine atom ([F]),533
C-H,O=S1(=O)CC[C]=C1OC(F)(F)F + hydrogen atom ([H]),477
C-O,O=S1(=O)[C]=CCC1 + [O]C(F)(F)F,453
C-H,O=S1(=O)[CH]CC=C1OC(F)(F)F + hydrogen atom ([H]),416
C-H,O=S1(=O)C[CH]C=C1OC(F)(F)F + hydrogen atom ([H]),360
C-O,[O]C1=CCCS1(=O)=O + F[C](F)F,318

O=S1(=O)CCC=C1S:

bond,radicals formed,bond dissociation enthalpy (kJ/mol)
C-H,O=S1(=O)CC[C]=C1S + hydrogen atom ([H]),471
C-H,O=S1(=O)[CH]CC=C1S + hydrogen atom ([H]),418
C-S,O=S1(=O)[C]=CCC1 + sulfanyl radical ([SH]),391
C-H,O=S1(=O)C[CH]C=C1S + hydrogen atom ([H]),351
S-H,O=S1(=O)CCC=C1[S] + hydrogen atom ([H]),347

O=S1(=O)CCC=C1c1ccc(Cl)cc1:

bond,radicals formed,bond dissociation enthalpy (kJ/mol)
C-C,O=S1(=O)[C]=CCC1 + Clc1cc[c]cc1,518
C-H,O=S1(=O)CCC=C1c1c[c]c(Cl)cc1 + hydrogen atom ([H]),480
C-H,O=S1(=O)CCC=C1c1[c]cc(Cl)cc1 + hydrogen atom ([H]),472
C-H,O=S1(=O)CC[C]=C1c1ccc(Cl)cc1 + hydrogen atom ([H]),467
C-H,O=S1(=O)[CH]CC=C1c1ccc(Cl)cc1 + hydrogen atom ([H]),416
C-Cl,O=S1(=O)CCC=C1c1cc[c]cc1 + chlorine atom ([Cl]),406
C-H,O=S1(=O)C[CH]C=C1c1ccc(Cl)cc1 + hydrogen atom ([H]),341